Computed enthalpies of isomers (gas phase, 298.15 K):

C6H10O4 (±0.8 kJ/mol):

isomer: enthalpy above the lowest of these (kJ/mol)
- O=C(O)[C@@H](CCO)[C@H]1CO1: 0
- O=C(O)[C@@H](CCO)[C@@H]1CO1: 1

C11H11NO4 (±1.1 kJ/mol):

- Cc1ccc(/C(O)=C/C(=O)C[N+](=O)[O-])cc1: 0
- Cc1ccc(/C(O)=C\C(=O)C[N+](=O)[O-])cc1: 55

C8H10OS (±0.8 kJ/mol):

- C#CC[C@@H]1CC[C@H](S)C1=O: 0
- C#CC[C@@H]1CC[C@@H](S)C1=O: 1

C6H7NO3 (±1.9 kJ/mol):

- C#CCC(=O)NCC(=O)O: 37
- COC(=O)[C@@H]1O[C@@H]1CC#N: 98
- NC(=O)C=C=CCC(=O)O: 0

C11H11N3O3S (±1.2 kJ/mol):

- CC(=O)c1nnc(/C(C#N)=C/C(=O)CCCO)s1: 0
- CC(=O)c1nnc(/C(C#N)=C\C(=O)CCCO)s1: 8

C4H7BO4 (±0.8 kJ/mol):

- C/C(=C/B(O)O)C(=O)O: 0
- C/C(=C\B(O)O)C(=O)O: 14

C17H25NO2S (±1.3 kJ/mol):

- O=S(=O)(Nc1ccccc1)[C@@H]1CCC[C@H]2CCCCC[C@@H]21: 9
- O=S(=O)(Nc1ccccc1)[C@@H]1CCC[C@H]2CCCCC[C@H]21: 14
- O=S(=O)(Nc1ccccc1)[C@@H]1CCC[C@@H]2CCCCC[C@@H]21: 0
- O=S(=O)(Nc1ccccc1)[C@@H]1CCC[C@@H]2CCCCC[C@H]21: 8

C5H10O3 (±1.5 kJ/mol):

- CC[C@@H](O)[C@H](O)C=O: 3
- COCCOC(C)=O: 0
- CC(=O)CCCOO: 216
- COC(C)(C=O)OC: 82
- O=C(CO)CCCO: 2
- C=CCC(O)(O)CO: 13